**Deprotonation enthalpies, calculated (gas phase, 298.15 K, ±0.02 eV)**

FC(F)(F)C1CCC(S)C1:

{"ion_formed": "FC(F)(F)C1CCC([S-])C1", "atom": "S", "deprotonation_enthalpy_ev": 14.946}

CC(=O)Nc1c[nH]c(C(C)C)n1:

{"ion_formed": "CC(=O)Nc1c[n-]c(C(C)C)n1", "atom": "N", "deprotonation_enthalpy_ev": 14.875}
{"ion_formed": "CC(=O)[N-]c1c[nH]c(C(C)C)n1", "atom": "N", "deprotonation_enthalpy_ev": 15.444}
{"ion_formed": "[CH2-]C(=O)Nc1c[nH]c(C(C)C)n1", "atom": "C", "deprotonation_enthalpy_ev": 16.236}